Geometry and vibrations (calculated, gas phase, Å, at the energy minimum):

C1CC[C@@]23CCS[C@H]2CCC[C@@H]3C1, C12H20S

33
C1CC[C@@]23CCS[C@H]2CCC[C@@H]3C1 C12H20S
C -0.081 -1.864 -1.171
C -1.137 1.326 -0.586
H -0.358 -2.904 -0.993
H -1.636 0.857 -1.436
H -1.326 1.429 2.161
C -0.200 -1.061 0.116
C -1.006 -0.686 2.408
H -0.763 -1.488 -1.937
S 1.243 2.366 -1.514
H 1.489 0.470 1.469
H 2.591 -0.445 -0.396
C 2.070 -0.431 -1.354
H -2.286 -0.805 0.646
C -1.384 -1.277 1.045
H -0.499 3.384 -0.196
C 0.953 0.588 -1.341
C 0.558 0.985 1.216
C -0.508 2.672 -1.019
H -1.600 -2.342 1.153
H -0.223 -1.320 2.834
C 0.032 0.445 -0.122
C 1.391 -1.797 -1.651
H -1.892 1.502 0.177
C -0.483 0.753 2.322
H 0.797 2.046 1.155
H 1.432 -1.990 -2.724
H -0.054 1.036 3.284
H -1.046 3.117 -1.851
H -1.850 -0.726 3.098
H 1.957 -2.593 -1.166
H 0.338 0.343 -2.211
H 2.811 -0.208 -2.120
H 0.672 -1.382 0.703

Frequencies (harmonic, cm-1): 108, 146, 163, 185, 205, 235, 286, 318, 334, 345, 413, 438, 461, 472, 538, 558, 567, 579, 688, 725, 769, 803, 821, 846, 851, 853, 881, 922, 948, 960, 968, 992, 1009, 1013, 1044, 1067, 1088, 1092, 1108, 1122, 1147, 1157, 1184, 1189, 1190, 1211, 1238, 1260, 1275, 1279, 1288, 1296, 1304, 1326, 1338, 1352, 1356, 1360, 1368, 1375, 1385, 1390, 1420, 1436, 1485, 1490, 1492, 1496, 1505, 1508, 1511, 1516, 1524, 2961, 3014, 3019, 3028, 3031, 3034, 3036, 3043, 3050, 3053, 3067, 3071, 3071, 3073, 3081, 3087, 3095, 3104, 3113, 3128
Zero-point energy: 793.9 kJ/mol
Entropy at 298.15 K (vibrations below 60 cm^-1 counted as 60): 427.2 J/(mol K)
Rotational constants (GHz): 0.961, 0.721, 0.510

C1CC[C@@]23CCS[C@@H]2OCC[C@@H]3C1, C11H18OS

31
C1CC[C@@]23CCS[C@@H]2OCC[C@@H]3C1 C11H18OS
C -0.272 -0.198 0.386
C 2.304 -0.129 1.682
C -1.509 -0.574 -1.799
H -2.071 0.360 -1.731
H -0.770 -2.099 -0.472
C -0.223 -0.337 -2.586
H -0.200 1.806 1.177
H -0.449 0.122 -3.549
H 2.600 -1.174 1.518
H -2.163 -1.244 0.152
H 1.933 1.635 0.521
C 0.036 -0.777 1.775
S -1.453 -0.550 2.762
H -2.232 1.705 2.391
H 0.387 1.536 -1.690
C -0.938 1.143 0.727
H 3.053 0.343 2.314
H -2.149 -1.277 -2.335
C -2.038 0.852 1.747
H -2.969 0.564 1.262
C -1.230 -1.108 -0.395
H 0.245 -1.303 -2.799
C 1.029 -0.092 -0.432
C 0.769 0.518 -1.804
H 3.081 0.520 -0.214
H 0.275 -1.846 1.722
H 1.353 -1.129 -0.604
H -1.351 1.641 -0.148
C 2.147 0.579 0.351
O 1.092 -0.084 2.421
H 1.712 0.597 -2.350

Frequencies (harmonic, cm-1): 106, 143, 167, 190, 215, 279, 314, 317, 354, 362, 402, 428, 434, 491, 518, 554, 575, 626, 709, 735, 816, 819, 855, 864, 878, 897, 924, 926, 969, 976, 996, 1006, 1024, 1034, 1063, 1096, 1098, 1116, 1124, 1153, 1171, 1185, 1194, 1216, 1234, 1244, 1252, 1287, 1294, 1297, 1319, 1331, 1347, 1361, 1368, 1377, 1378, 1389, 1393, 1406, 1410, 1480, 1488, 1490, 1495, 1502, 1507, 1507, 1516, 2964, 2977, 3007, 3018, 3019, 3025, 3033, 3035, 3066, 3067, 3072, 3075, 3081, 3084, 3090, 3110, 3116, 3130
Zero-point energy: 729.5 kJ/mol
Entropy at 298.15 K (vibrations below 60 cm^-1 counted as 60): 422.6 J/(mol K)
Rotational constants (GHz): 1.040, 0.715, 0.504